## Vibrations, computed (isolated molecules, harmonic)

### CC[C@@H]1CNC[C@H](N)CSC1, C8H18N2S

Frequencies (harmonic, cm-1): 46, 68, 116, 144, 185, 212, 230, 244, 277, 306, 326, 362, 374, 404, 438, 478, 521, 625, 708, 734, 765, 798, 820, 836, 860, 903, 919, 947, 967, 994, 1016, 1046, 1089, 1102, 1118, 1148, 1173, 1178, 1202, 1234, 1244, 1265, 1283, 1289, 1312, 1321, 1332, 1373, 1380, 1389, 1393, 1414, 1421, 1423, 1463, 1473, 1481, 1493, 1502, 1502, 1510, 1512, 1647, 2952, 2995, 3010, 3017, 3033, 3038, 3039, 3052, 3054, 3064, 3077, 3081, 3106, 3111, 3117, 3487, 3569, 3584
Zero-point energy: 165.4 kcal/mol
Entropy at 298.15 K (vibrations below 60 cm^-1 counted as 60): 450.7 J/(mol K)
Rotational constants (GHz): 1.409, 0.707, 0.550

### CC[C@@H]1CNC[C@@H]1N(N)[C@@H](C)CS, C9H21N3S

Frequencies (harmonic, cm-1): 37, 53, 66, 115, 140, 147, 185, 194, 228, 242, 248, 263, 295, 306, 318, 327, 370, 387, 432, 474, 532, 614, 644, 713, 729, 763, 783, 794, 803, 841, 895, 924, 934, 938, 961, 977, 997, 1043, 1056, 1064, 1092, 1098, 1119, 1139, 1146, 1174, 1183, 1211, 1239, 1260, 1272, 1285, 1297, 1302, 1317, 1330, 1335, 1361, 1369, 1378, 1390, 1399, 1408, 1414, 1423, 1465, 1472, 1484, 1501, 1506, 1507, 1512, 1528, 1536, 1672, 2710, 2887, 3022, 3036, 3041, 3045, 3051, 3062, 3064, 3071, 3077, 3092, 3108, 3111, 3114, 3120, 3133, 3133, 3396, 3546, 3556
Zero-point energy: 192.0 kcal/mol
Entropy at 298.15 K (vibrations below 60 cm^-1 counted as 60): 506.8 J/(mol K)
Rotational constants (GHz): 0.975, 0.489, 0.413

### CC[C@@H]1CNC[C@@H]1N(N)[C@H](C)CS, C9H21N3S

Frequencies (harmonic, cm-1): 41, 70, 93, 98, 136, 163, 172, 182, 207, 226, 250, 260, 274, 289, 313, 341, 378, 385, 418, 486, 532, 578, 607, 667, 751, 774, 797, 836, 843, 870, 885, 920, 931, 963, 967, 973, 1006, 1034, 1044, 1073, 1075, 1093, 1109, 1134, 1143, 1183, 1189, 1212, 1232, 1239, 1256, 1268, 1278, 1302, 1311, 1329, 1349, 1358, 1361, 1383, 1391, 1400, 1408, 1415, 1421, 1443, 1473, 1483, 1503, 1503, 1509, 1511, 1523, 1534, 1700, 2692, 2988, 3011, 3018, 3028, 3032, 3036, 3040, 3062, 3074, 3075, 3080, 3096, 3107, 3111, 3121, 3126, 3135, 3434, 3534, 3576
Zero-point energy: 191.9 kcal/mol
Entropy at 298.15 K (vibrations below 60 cm^-1 counted as 60): 506.4 J/(mol K)
Rotational constants (GHz): 0.915, 0.567, 0.417

### CC[C@@H]1CNC[C@H]1N(N)[C@@H](C)CS, C9H21N3S

Frequencies (harmonic, cm-1): 48, 56, 68, 90, 118, 136, 189, 206, 211, 227, 234, 254, 278, 288, 316, 341, 360, 374, 448, 464, 508, 583, 623, 653, 748, 779, 803, 838, 853, 876, 897, 937, 943, 946, 967, 988, 1012, 1050, 1061, 1079, 1094, 1101, 1122, 1157, 1162, 1166, 1171, 1221, 1226, 1248, 1260, 1270, 1276, 1282, 1303, 1314, 1342, 1358, 1363, 1372, 1388, 1394, 1401, 1413, 1420, 1448, 1477, 1495, 1504, 1508, 1512, 1512, 1514, 1527, 1666, 2698, 2940, 2951, 2970, 3026, 3034, 3043, 3051, 3061, 3069, 3078, 3088, 3097, 3107, 3116, 3119, 3132, 3137, 3400, 3544, 3563
Zero-point energy: 191.7 kcal/mol
Entropy at 298.15 K (vibrations below 60 cm^-1 counted as 60): 514.5 J/(mol K)
Rotational constants (GHz): 0.973, 0.404, 0.324

### CC[C@@H]1CNC[C@@]2(C(C)=O)CC[C@@]2(SC)C1, C13H23NOS

Frequencies (harmonic, cm-1): 48, 68, 78, 113, 122, 137, 147, 164, 186, 190, 200, 230, 238, 257, 275, 293, 305, 337, 341, 380, 414, 431, 450, 483, 508, 535, 592, 626, 670, 703, 737, 776, 787, 809, 862, 870, 910, 923, 930, 964, 969, 978, 985, 987, 1000, 1026, 1043, 1068, 1079, 1100, 1140, 1148, 1164, 1172, 1190, 1210, 1215, 1246, 1254, 1267, 1278, 1289, 1293, 1314, 1332, 1346, 1355, 1359, 1374, 1388, 1394, 1405, 1422, 1426, 1468, 1469, 1471, 1481, 1482, 1484, 1493, 1495, 1500, 1501, 1503, 1509, 1516, 1743, 2932, 2992, 3014, 3017, 3034, 3039, 3042, 3051, 3052, 3056, 3068, 3071, 3075, 3077, 3111, 3115, 3118, 3132, 3138, 3157, 3160, 3161, 3565
Zero-point energy: 216.7 kcal/mol
Entropy at 298.15 K (vibrations below 60 cm^-1 counted as 60): 549.2 J/(mol K)
Rotational constants (GHz): 0.685, 0.394, 0.322

### CC[C@@H]1CNC[C@@]2(C(C)=O)CC[C@]2(SC)C1, C13H23NOS

Frequencies (harmonic, cm-1): 51, 53, 84, 92, 114, 140, 164, 177, 193, 212, 228, 246, 254, 266, 281, 310, 316, 326, 361, 376, 401, 418, 445, 501, 525, 564, 590, 662, 685, 705, 715, 746, 775, 828, 848, 873, 878, 932, 934, 943, 961, 971, 976, 991, 998, 1014, 1046, 1059, 1067, 1092, 1111, 1130, 1155, 1166, 1178, 1181, 1199, 1221, 1238, 1262, 1264, 1285, 1290, 1303, 1316, 1344, 1350, 1355, 1373, 1382, 1392, 1396, 1405, 1421, 1473, 1474, 1475, 1487, 1488, 1492, 1494, 1502, 1506, 1511, 1515, 1526, 1528, 1748, 2999, 3019, 3036, 3039, 3042, 3044, 3044, 3055, 3058, 3068, 3078, 3079, 3087, 3106, 3109, 3116, 3117, 3129, 3129, 3143, 3143, 3162, 3548
Zero-point energy: 216.8 kcal/mol
Entropy at 298.15 K (vibrations below 60 cm^-1 counted as 60): 545.7 J/(mol K)
Rotational constants (GHz): 0.569, 0.473, 0.350